## Computed geometry (isolated molecules, Å, at the energy minimum)

### CCOC(=O)[C@H](N)CC, C6H13NO2

Rotational constants (GHz): 2.778, 0.865, 0.715

22
CCOC(=O)[C@H](N)CC C6H13NO2
C 0.336 -0.073 1.206
H 0.798 -1.968 -2.323
H -0.865 -1.391 -2.373
C 0.524 -0.179 -3.513
H 0.213 2.578 2.113
C 0.135 -0.966 -0.007
O 0.405 -0.317 -1.149
H -0.433 1.492 3.342
H 1.389 -1.305 2.433
H 1.234 0.523 1.035
C -0.859 0.879 1.319
H -1.512 2.589 2.471
H -1.744 0.285 1.560
H -0.205 -1.554 2.465
O -0.249 -2.108 0.039
C -0.637 1.948 2.377
H 0.367 -0.713 -4.449
C 0.177 -1.074 -2.352
H -0.101 0.711 -3.514
H -1.035 1.339 0.346
N 0.499 -0.825 2.436
H 1.566 0.129 -3.462

### CCOC(=O)C(N)N, C4H10N2O2

Rotational constants (GHz): 4.259, 1.164, 0.959

18
CCOC(=O)C(N)N C4H10N2O2
C -0.742 0.374 -0.034
C 1.281 1.141 0.879
H 1.129 2.144 0.484
N -0.961 -1.979 -0.529
H 2.861 -0.254 1.293
H 0.840 1.101 1.873
H -3.140 -0.827 -0.014
N -2.821 -0.632 -0.956
H -3.150 0.297 -1.186
H -1.341 -2.665 -1.167
O 0.587 0.206 0.031
C -1.382 -0.658 -0.962
H 3.145 0.766 -0.123
H 3.301 1.444 1.500
H 0.047 -2.051 -0.539
O -1.340 1.245 0.541
H -1.049 -0.399 -1.976
C 2.735 0.747 0.885

### CCOC(=O)[C@H](N)NC(C)=O, C6H12N2O3

Rotational constants (GHz): 1.441, 0.927, 0.687

23
CCOC(=O)[C@H](N)NC(C)=O C6H12N2O3
H 0.481 2.556 -0.290
N 1.229 1.980 1.553
H -2.700 -0.074 2.693
C -1.175 0.157 1.239
H 1.126 -3.098 -2.154
O 2.312 0.258 -0.368
H 1.284 1.130 2.103
H 0.263 -0.959 -3.141
C 0.868 -0.977 -2.239
H -2.923 -1.036 1.238
C 1.157 0.566 -0.494
H -1.570 2.061 0.595
H 1.342 -2.281 -0.598
C 0.756 -2.297 -1.514
O 0.333 0.090 -1.430
O -0.309 -0.676 1.453
H -3.279 0.704 1.208
H 2.185 2.199 1.300
H -0.281 -2.505 -1.258
C 0.495 1.669 0.346
H 1.901 -0.744 -2.488
C -2.618 -0.061 1.608
N -0.877 1.338 0.640

### CCOC(=O)[C@H](N)O, C4H9NO3

Rotational constants (GHz): 4.441, 1.082, 0.992

17
CCOC(=O)[C@H](N)O C4H9NO3
H -1.649 -1.758 -2.155
H 1.950 -0.993 0.533
O -0.272 -0.387 -0.380
C 0.538 0.562 0.067
H 1.111 0.907 2.571
H -1.134 0.687 -1.918
N 1.301 -0.029 2.236
C -2.234 -1.131 -1.485
O 2.847 0.813 0.589
H 2.044 -0.414 2.804
H 2.526 1.712 0.455
H -3.140 -0.822 -2.004
O 0.374 1.748 -0.097
C 1.717 0.018 0.858
C -1.450 0.084 -1.069
H -2.010 0.724 -0.389
H -2.518 -1.721 -0.616

### CCOC(=O)[C@H](N)OC(C)=O, C6H11NO4

Rotational constants (GHz): 1.842, 0.670, 0.570

22
CCOC(=O)[C@H](N)OC(C)=O C6H11NO4
C 1.199 -0.673 -0.199
O 2.061 0.355 0.339
O -1.133 -0.785 -0.498
C -0.193 -0.525 0.403
N 1.693 -1.958 0.148
C 1.661 1.616 0.086
O 0.681 1.870 -0.569
C -3.397 -1.013 -1.163
H 3.604 2.397 0.497
H 1.764 -2.048 1.153
H -3.211 -2.016 -1.539
H -2.642 0.304 0.384
H 2.447 2.549 1.812
H 2.300 3.613 0.396
H 1.147 -0.558 -1.278
H -4.434 -0.950 -0.839
H -3.243 -0.303 -1.973
C 2.566 2.618 0.733
O -0.387 -0.261 1.561
H 2.600 -2.126 -0.262
C -2.485 -0.700 -0.006
H -2.600 -1.405 0.815

### CCOC(=O)[C@H](N)S, C4H9NO2S

Rotational constants (GHz): 2.986, 0.927, 0.819

17
CCOC(=O)[C@H](N)S C4H9NO2S
S 0.427 -0.679 -2.790
H -1.936 2.482 0.631
O -0.520 0.309 0.274
H -2.182 1.396 2.004
H 0.749 -3.314 -1.672
H -0.963 -1.607 -1.134
C 0.509 -0.447 -0.101
H 0.532 2.025 0.723
H 1.727 -0.452 -2.557
C -0.193 1.366 1.199
C 0.115 -1.463 -1.149
H 0.275 0.926 2.077
O 1.636 -0.333 0.312
N 0.802 -2.690 -0.879
H -1.277 2.898 2.217
C -1.478 2.077 1.531
H 1.777 -2.495 -0.686